Geometry, computed (isolated molecules, Å, at the energy minimum)

31
C10H15N3O2S
H -0.8579 2.8882 -0.0554
H 4.9118 1.9158 -0.4459
C -1.9307 -0.0505 0.8628
H -3.6489 -2.5842 1.5402
C -2.8177 -2.3246 0.8879
C 1.0901 -0.9380 -2.0203
H -3.9993 -0.5221 0.3928
C -3.0058 -0.9371 0.2415
H -2.7547 -3.0972 0.1251
N 2.4243 0.8692 -0.5361
S 3.9624 1.5034 -2.6142
N 2.0536 -0.2772 -2.5989
O -0.2243 -1.4319 -0.1446
H 3.7693 3.1901 -0.9103
H -0.0616 1.8241 1.1182
O -1.6336 1.0253 0.0133
C -1.0214 2.1114 0.6859
N 1.4251 0.1758 0.0544
C 4.5561 2.5323 -1.2654
H 0.5386 -1.6730 -2.5925
C -0.7763 -1.0278 1.1250
C 0.7659 -0.6962 -0.6636
H -0.8853 -3.1325 1.6139
C -1.4974 -2.2367 1.6869
H -1.6788 2.4954 1.4711
H -1.6974 -2.0554 2.7433
H 5.3752 3.1156 -1.6792
H 0.0155 -0.6368 1.7573
H -2.2638 0.3247 1.8404
H -2.8203 -0.9747 -0.8306
C 2.6875 0.6248 -1.8028

Structure: CO[C@H]1CCC[C@H]1Oc1cnc(SC)nn1

20
C9H7F3O
C 1.5140 -1.6692 -0.4498
H -5.7953 1.4158 2.4398
H 1.5097 0.9831 -0.8350
C -1.6256 1.1952 0.5687
C 0.5431 -0.8111 -0.1281
F 4.0195 -2.7786 -0.2336
F 3.1347 -3.0810 -2.1614
H -0.1858 2.5470 -0.2887
C -3.7935 1.8521 1.4625
C 0.6073 0.6141 -0.3675
H -0.3295 -1.2445 0.3370
C -2.5448 2.1409 0.8499
C 3.5987 -2.1472 -1.3301
H -1.8527 0.1684 0.8230
O 2.6727 -1.2087 -1.0525
C -0.3611 1.5036 -0.0549
C -4.8602 1.6237 1.9827
H -2.3422 3.1768 0.6054
F 4.6259 -1.5484 -1.8954
H 1.4652 -2.7319 -0.2720

Structure: C#C/C=C/C=C\C=C/OC(F)(F)F

20
C6H10N4
H 1.3878 -0.9004 0.3985
C -0.5266 0.3904 -0.9321
H -1.1224 -1.2473 0.2851
H -0.7489 0.3130 3.5753
C 1.7003 -0.6599 -0.6059
N 0.7608 0.1381 -1.2903
H -1.1517 -1.2053 2.7788
H 3.1357 -0.7568 -2.1414
N 0.0032 1.3936 -2.8455
N -0.5212 0.3183 1.5009
C -1.1772 -0.1553 0.2890
C -1.2224 -0.1209 2.6982
H -2.2855 0.1495 2.7026
C 2.8568 -1.0401 -1.1390
H -0.4850 1.3294 1.4780
H 3.5361 -1.6321 -0.5477
H -1.9676 1.6299 -2.0633
N 1.0632 0.7548 -2.4515
C -0.9928 1.1947 -1.9384
H -2.2426 0.1064 0.2487

Structure: C=Cn1nncc1CNC

38
C15H19NO2S
C -1.7069 1.8746 -0.0279
H -3.4354 0.7184 0.4527
C 0.3271 -2.5030 2.8249
H -2.2002 -1.5212 0.4145
H 0.1076 -0.4506 0.5847
C 2.4833 -1.9361 3.7402
H 0.0052 3.0513 -5.1152
H -2.3707 -0.7317 -1.1473
H -0.4221 -2.3041 -1.7817
H -0.7455 -2.5910 2.9279
O -0.2475 2.4865 -3.1984
C 3.0804 -2.2564 2.5241
C 2.3061 -2.7101 1.4640
N -0.3487 2.1719 0.4261
H 4.1508 -2.1639 2.4053
C -1.8906 -0.6519 -0.1659
H 2.7698 -2.9825 0.5257
C -0.3815 -0.6655 -0.3690
H 3.0884 -1.5885 4.5652
C -0.4534 2.9016 -1.9438
C 0.9225 -2.8257 1.6067
H -0.3872 0.1632 -2.3521
H 1.1814 -1.9334 -1.1541
H -2.3482 2.7342 -0.1803
H -0.2235 3.1805 0.4402
H -1.0865 4.1129 -4.1805
C -2.3518 0.6260 0.5307
O -0.5577 4.0652 -1.6342
H -2.1066 0.5721 1.5929
C 1.1083 -2.0671 3.8907
H 0.6396 -1.8194 4.8327
H 0.6631 4.2060 -3.9210
C 0.0029 0.4262 -1.3663
H 1.0899 0.4952 -1.4552
S -0.0817 -3.3950 0.2631
C -0.5454 1.7737 -0.9703
C -0.1620 3.5421 -4.1638
C 0.1265 -2.0044 -0.8852

Structure: COC(=O)[C@]12C[C@H](CSc3ccccc3)CC[C@H]1N2

38
C15H19NO2S
H -1.8595 2.1655 -4.4235
H 1.5312 0.8144 2.0595
C 2.6639 0.1520 -0.4411
C -0.0173 -1.9863 2.1797
H -3.4723 0.4252 -3.7195
C -2.9909 0.6078 -1.6358
H 0.5661 0.3309 -0.7809
H -2.1234 -2.3046 3.6990
C 1.3044 2.2477 -0.2146
C 2.5673 -1.3628 -0.5836
C -1.1774 2.5607 -2.4312
H -2.2843 0.9922 0.3611
H 3.5556 -1.8015 -0.7332
C -2.2047 1.2522 -0.6854
S -0.2910 3.0495 0.1318
H -3.1828 -1.5506 2.4743
C 1.9230 -2.0132 0.6105
H 1.9696 -1.6015 -1.4667
H 2.3256 -2.4387 2.5476
H 3.0180 0.5809 -1.3802
H -0.1265 0.5764 1.5283
H 3.3903 0.4091 0.3331
H -3.6942 -0.1517 -1.3238
C 1.0799 -1.1951 1.5459
C 0.9037 0.2935 1.3315
C -2.8646 0.9299 -2.9821
C -1.2932 2.2313 -1.0797
H 1.6174 -3.0459 0.4882
H -0.4818 3.3327 -2.7307
C -1.9554 1.9064 -3.3786
O 0.1536 -3.0524 2.7236
C -2.2961 -2.1525 2.6372
H 1.6239 2.5333 -1.2176
N 2.4296 -1.6431 1.9236
C 1.3011 0.7333 -0.0740
O -1.2178 -1.4058 2.0608
H -2.3896 -3.1183 2.1484
H 1.9985 2.6991 0.4980

Structure: COC(=O)[C@]12C[C@@H](CSc3ccccc3)CC[C@H]1N2

21
C7H7FN2O4
H 2.7025 1.9448 0.8246
H 1.4133 -1.1925 -3.4452
O -3.2613 0.0186 2.0193
C 0.1032 0.0971 0.6648
F -1.8094 -1.3422 -2.0098
H -2.9244 0.3949 2.8405
H 0.1550 1.0228 2.8798
C -0.1474 -0.4820 -0.5941
C 0.9553 -0.9113 -1.5089
O -0.7806 0.8078 2.7910
O 1.9991 -1.3554 -1.0651
N -2.4929 -0.6520 -0.0079
C -1.4852 -0.7969 -0.8250
H 1.7182 1.5739 -0.6086
O 1.2807 0.5472 1.1445
H 2.9558 0.4153 -0.0679
H -0.1845 -0.6096 -3.1877
N 0.7466 -0.7449 -2.8408
C 2.2291 1.1509 0.2555
C -0.9476 0.2521 1.5592
C -2.2254 -0.1386 1.1821

Structure: COc1c(O)c(O)nc(F)c1C(N)=O